Calculated positions (Å), relaxed molecules. Atoms in the order of the SMILES, hydrogens last

26
C11H11NO3
O 1.859 3.651 0.820
C 1.879 2.567 0.307
N 2.483 2.076 -0.821
C 1.965 0.725 -0.698
C 1.061 0.280 -1.818
O 0.413 1.006 -2.523
O 1.055 -1.059 -1.915
C 1.233 1.203 0.607
C -0.288 1.254 0.627
C -0.942 -0.102 0.649
C -1.830 -0.474 -0.359
C -2.434 -1.727 -0.351
C -2.156 -2.628 0.670
C -1.277 -2.265 1.685
C -0.676 -1.012 1.674
H 2.973 2.534 -1.570
H 2.724 -0.034 -0.521
H 0.391 -1.292 -2.575
H 1.635 0.724 1.497
H -0.574 1.829 1.509
H -0.639 1.813 -0.241
H -2.044 0.226 -1.157
H -3.123 -1.997 -1.139
H -2.624 -3.603 0.679
H -1.062 -2.957 2.489
H 0.000 -0.739 2.474

Bonds of each atom but hydrogen, with their lengths:
O1: C2 1.199
C2: O1 1.199, N3 1.371, C8 1.539
N3: C2 1.371, C4 1.452, H16 1.005
C4: N3 1.452, C5 1.507, C8 1.571, H17 1.088
C5: C4 1.507, O6 1.202, O7 1.343
O6: C5 1.202
O7: C5 1.343, H18 0.965
C8: C2 1.539, C4 1.571, C9 1.522, H19 1.088
C9: C8 1.522, C10 1.506, H20 1.091, H21 1.090
C10: C9 1.506, C11 1.394, C15 1.396
C11: C10 1.394, C12 1.391, H22 1.083
C12: C11 1.391, C13 1.390, H23 1.081
C13: C12 1.390, C14 1.391, H24 1.082
C14: C13 1.391, C15 1.390, H25 1.082
C15: C10 1.396, C14 1.390, H26 1.082

Double bonds: O1=C2, C5=O6
Aromatic bonds: C10:C11, C10:C15, C11:C12, C12:C13, C13:C14, C14:C15

SMILES: O=C1N[C@H](C(=O)O)[C@@H]1Cc1ccccc1


27
C11H11NO4
N -3.398 2.326 1.980
C -2.665 1.444 1.189
C -2.079 1.878 -0.003
C -1.402 0.985 -0.819
C -1.291 -0.363 -0.477
C -0.529 -1.310 -1.371
C 0.932 -0.929 -1.386
O 1.407 -0.402 -2.395
C 1.663 -1.191 -0.156
C 2.970 -0.967 0.121
O 3.437 -1.310 1.319
C 4.082 -0.363 -0.726
O 5.172 -0.299 -0.200
O 3.840 0.055 -1.934
C -1.874 -0.789 0.712
C -2.555 0.097 1.537
H -3.471 2.060 2.948
H -3.138 3.293 1.880
H -2.161 2.917 -0.291
H -0.951 1.342 -1.737
H -0.631 -2.330 -0.999
H -0.891 -1.269 -2.397
H 1.090 -1.631 0.649
H 4.383 -1.065 1.291
H 2.875 -0.089 -2.187
H -1.804 -1.831 1.001
H -3.011 -0.259 2.452

Bonds of each atom but hydrogen, with their lengths:
N1: C2 1.393, H17 1.007, H18 1.006
C2: N1 1.393, C3 1.397, C16 1.396
C3: C2 1.397, C4 1.386, H19 1.081
C4: C3 1.386, C5 1.395, H20 1.083
C5: C4 1.395, C6 1.509, C15 1.391
C6: C5 1.509, C7 1.510, H21 1.090, H22 1.089
C7: C6 1.510, O8 1.233, C9 1.455
O8: C7 1.233
C9: C7 1.455, C10 1.355, H23 1.082
C10: C9 1.355, O11 1.331, C12 1.523
O11: C10 1.331, H24 0.978
C12: C10 1.523, O13 1.212, O14 1.301
O13: C12 1.212
O14: C12 1.301, H25 1.008
C15: C5 1.391, C16 1.389, H26 1.084
C16: C2 1.396, C15 1.389, H27 1.083

Double bonds: C7=O8, C9=C10, C12=O13
Aromatic bonds: C2:C3, C2:C16, C3:C4, C4:C5, C5:C15, C15:C16

SMILES: Nc1ccc(CC(=O)/C=C(/O)C(=O)O)cc1